Computed geometry and vibrations (gas phase, Å, at the energy minimum)

**C#CCNS(=O)(=O)CCl, C4H6ClNO2S**

15
C4H6ClNO2S
H -0.8392 -3.4479 0.4481
H 1.4082 -0.8594 -0.2755
H -0.9354 1.0872 1.1931
N -0.7802 1.0669 0.1951
S 0.7567 1.4123 -0.2032
H -2.5945 0.2971 -0.4277
O 1.1465 2.5180 0.5992
C -1.2704 -1.3139 -0.1831
O 0.8294 1.4302 -1.6274
H 2.7778 0.2596 0.0264
C -1.0377 -2.4478 0.1508
C 1.7517 0.0082 0.2791
Cl 1.6297 -0.3188 2.0066
H -1.3050 0.2315 -1.6165
C -1.5377 0.0769 -0.5651

Vibrational wavenumbers, cm⁻¹: 46, 66, 119, 160, 205, 230, 314, 319, 331, 414, 477, 533, 568, 595, 658, 681, 738, 808, 844, 899, 935, 1016, 1113, 1152, 1201, 1268, 1275, 1376, 1409, 1438, 1469, 1483, 2177, 3081, 3100, 3130, 3180, 3458, 3581
Zero-point energy: 274.2 kJ/mol
Entropy at 298.15 K (vibrations below 60 cm^-1 counted as 60): 412.6 J/(mol K)
Rotational constants (GHz): 1.404, 1.180, 0.771

**CC(C)C[C@](N)(O)C=O, C6H13NO2**

22
C6H13NO2
H -0.6334 1.2239 -2.5343
H 0.7507 -2.1709 -2.0053
H 0.7103 1.5864 -1.4567
H -2.0935 0.4558 1.5949
H 1.5079 -0.2223 0.2034
H -0.9543 1.6271 -0.8577
C -0.2664 1.0995 -1.5158
O -0.9982 2.1992 1.7832
C 0.6596 -1.1085 -2.2317
C 0.4870 -0.6159 0.1966
C -0.0724 1.4657 1.5334
H 0.1946 -1.0101 -3.2121
H 0.9608 1.8335 1.4516
H 0.5711 -1.6939 0.3623
H -0.1531 -0.3046 3.4163
C -0.1534 -0.3800 -1.1677
C -0.2506 -0.0430 1.4032
H 1.6670 -0.6924 -2.2970
H -1.1578 -0.8051 -1.1400
N 0.3936 -0.5477 2.5997
H 0.4526 -1.5565 2.5594
O -1.6220 -0.3403 1.3144

Vibrational wavenumbers, cm⁻¹: 45, 95, 116, 175, 238, 254, 278, 304, 318, 334, 350, 400, 418, 453, 457, 561, 676, 822, 841, 852, 866, 932, 974, 977, 992, 1014, 1106, 1122, 1190, 1204, 1220, 1258, 1285, 1332, 1372, 1385, 1399, 1409, 1424, 1462, 1479, 1497, 1503, 1513, 1526, 1662, 1777, 2997, 3020, 3025, 3027, 3056, 3070, 3097, 3104, 3112, 3126, 3501, 3591, 3722
Zero-point energy: 504.3 kJ/mol
Entropy at 298.15 K (vibrations below 60 cm^-1 counted as 60): 416.2 J/(mol K)
Rotational constants (GHz): 2.435, 1.136, 0.938

**CC(C)(CCl)[C@]1(Cl)CCC[C@](C)(N)CN1, C11H22Cl2N2**

37
C11H22Cl2N2
H -1.1611 0.7025 1.2517
H -0.4576 1.9290 -1.6285
H -0.1684 -2.8733 -1.9442
H -1.5733 -1.3703 1.7572
C -0.4692 2.5911 -0.7687
C 0.5745 2.1827 0.2893
H 2.4091 0.2518 -0.7419
H -1.3978 -4.3171 -0.4721
N -2.4977 -1.9703 -0.6464
H 1.5861 -2.0513 -0.0866
C 1.3564 -0.0147 -0.7951
H -0.6361 -1.1930 -1.9816
N -0.6277 0.1003 0.6466
Cl 1.8272 0.2569 1.8642
C -0.7710 -1.3020 1.0209
C -1.0444 -3.6498 0.3119
H -0.5952 2.4128 2.1388
C 0.6493 0.6286 0.3981
Cl -2.1754 2.6536 -0.2190
H -2.6150 -0.9799 -0.8334
C -0.1934 -1.9623 -1.3445
H -0.2502 3.6033 -1.0978
H -3.1718 -2.2136 0.0710
C -1.1372 -2.2058 -0.1596
H -1.6551 -3.8100 1.2032
H 2.7311 2.3852 0.3908
C 0.2562 2.8557 1.6259
H 1.8790 3.8410 -0.1310
H 0.1388 -1.6548 1.5117
H 1.1166 2.8012 2.2864
H -0.0156 -3.9114 0.5607
H 0.0149 3.9039 1.4474
H 2.0958 2.5031 -1.2570
H 1.8984 -1.8013 -1.7830
H 0.9516 0.4496 -1.6994
C 1.2225 -1.5262 -0.9719
C 1.9057 2.7549 -0.2143

Vibrational wavenumbers, cm⁻¹: 52, 59, 88, 118, 172, 184, 192, 220, 237, 249, 251, 273, 298, 303, 316, 326, 340, 352, 367, 386, 409, 416, 444, 450, 476, 499, 540, 572, 594, 688, 738, 759, 802, 838, 854, 886, 894, 920, 925, 949, 972, 979, 990, 1013, 1024, 1038, 1051, 1075, 1101, 1132, 1174, 1179, 1200, 1215, 1235, 1249, 1272, 1297, 1307, 1309, 1330, 1343, 1355, 1374, 1396, 1398, 1408, 1413, 1422, 1428, 1469, 1482, 1488, 1489, 1493, 1497, 1498, 1507, 1512, 1515, 1518, 1543, 1656, 3026, 3029, 3033, 3036, 3042, 3044, 3050, 3081, 3082, 3088, 3091, 3100, 3114, 3119, 3121, 3126, 3136, 3151, 3158, 3466, 3554, 3598
Zero-point energy: 861.5 kJ/mol
Entropy at 298.15 K (vibrations below 60 cm^-1 counted as 60): 529.5 J/(mol K)
Rotational constants (GHz): 0.628, 0.386, 0.301

**CC(C)(CCl)[C@]1(Cl)CCC[C@@](C)(N)CN1, C11H22Cl2N2**

37
C11H22Cl2N2
H 3.6669 -1.7898 -1.8457
H 1.3055 -3.2870 -1.9471
H -3.4522 0.4043 2.4252
C 1.7680 1.1723 -0.5551
C 1.7857 -1.3297 -1.1822
H -1.8673 0.1163 3.1735
H 2.4637 0.8690 0.2313
H -0.2535 1.7841 -0.7879
C -1.9449 2.2561 1.5243
C -2.4515 0.0131 2.2665
Cl -2.6923 -1.7539 2.0308
H 0.9684 -2.5652 0.3542
C 0.4047 1.5126 0.0421
Cl 0.5662 0.4804 2.5502
C -2.6365 0.5659 -0.1675
N -0.2047 -0.8576 0.2710
H 0.0826 -2.0445 -2.2877
C 1.6898 0.1266 -1.6654
H -3.6582 0.9051 0.0099
H 1.7625 -1.1318 0.9632
H -2.9823 2.4651 1.7845
H -1.3190 2.4837 2.3854
H 2.4926 0.2808 -2.3900
H -2.6670 -0.4801 -0.4578
C 1.1020 -1.4991 0.1742
H -0.8739 -1.4866 0.6858
H 1.5922 -2.0735 -3.2036
H 3.6542 -1.1373 -0.3555
C -1.8116 0.7848 1.1050
H 2.1658 2.1018 -0.9648
H 0.5013 2.3874 0.6797
N 3.1638 -1.7803 -0.9665
C -0.3142 0.4233 0.8385
H 0.7504 0.2666 -2.2064
C 1.1517 -2.2435 -2.2189
H -1.6747 2.9219 0.7080
H -2.2343 1.1386 -1.0011

Vibrational wavenumbers, cm⁻¹: 37, 69, 88, 102, 176, 188, 205, 212, 228, 240, 263, 268, 277, 292, 305, 322, 342, 351, 367, 377, 397, 405, 446, 464, 482, 512, 538, 559, 596, 724, 737, 762, 804, 840, 850, 878, 902, 917, 942, 944, 963, 978, 996, 1002, 1013, 1037, 1064, 1070, 1102, 1132, 1165, 1175, 1202, 1228, 1243, 1253, 1259, 1290, 1304, 1316, 1331, 1344, 1355, 1377, 1394, 1398, 1405, 1417, 1419, 1428, 1472, 1475, 1488, 1489, 1494, 1500, 1503, 1506, 1513, 1514, 1520, 1562, 1654, 3023, 3028, 3033, 3036, 3042, 3044, 3048, 3069, 3079, 3099, 3100, 3103, 3116, 3121, 3123, 3124, 3139, 3152, 3176, 3479, 3568, 3576
Zero-point energy: 861.5 kJ/mol
Entropy at 298.15 K (vibrations below 60 cm^-1 counted as 60): 530.4 J/(mol K)
Rotational constants (GHz): 0.701, 0.340, 0.304